**Bond dissociation enthalpy by substituent (calculated, isolated molecules, 298.15 K, ±0.02 eV)**

substituent,molecule,product,bond dissociation enthalpy (eV)
mercapto,O=C(CS)SCc1cccs1,O=C([CH]S)SCc1cccs1 + [H],3.564
propynyl,CC#CCC(=O)SCc1cccs1,CC#C[CH]C(=O)SCc1cccs1 + [H],3.621
chloromethyl,O=C(CCCl)SCc1cccs1,O=C([CH]CCl)SCc1cccs1 + [H],4.064
hydroxymethyl,O=C(CCO)SCc1cccs1,O=C([CH]CO)SCc1cccs1 + [H],4.094
nitro,O=C(C[N+](=O)[O-])SCc1cccs1,O=C([CH][N+](=O)[O-])SCc1cccs1 + [H],4.193
H,CC(=O)SCc1cccs1,[CH2]C(=O)SCc1cccs1 + [H],4.212

substituent	molecule	product	bond dissociation enthalpy (eV)
dimethylamino	CN(C)c1ccc(C2CC2)s1	CN(C)c1c[c]c(C2CC2)s1 + [H]	4.977
aminomethyl	NCc1ccc(C2CC2)s1	NCc1c[c]c(C2CC2)s1 + [H]	4.987
mercapto	Sc1ccc(C2CC2)s1	Sc1c[c]c(C2CC2)s1 + [H]	4.988
hydroxy	Oc1ccc(C2CC2)s1	Oc1c[c]c(C2CC2)s1 + [H]	4.988
benzyl	c1ccc(Cc2ccc(C3CC3)s2)cc1	[c]1cc(Cc2ccccc2)sc1C1CC1 + [H]	4.992
4-aminophenyl	Nc1ccc(-c2ccc(C3CC3)s2)cc1	Nc1ccc(-c2c[c]c(C3CC3)s2)cc1 + [H]	4.992
isopropyl	CC(C)c1ccc(C2CC2)s1	CC(C)c1c[c]c(C2CC2)s1 + [H]	4.995
acetyl	CC(=O)c1ccc(C2CC2)s1	CC(=O)c1c[c]c(C2CC2)s1 + [H]	4.996
hydroxymethyl	OCc1ccc(C2CC2)s1	OCc1c[c]c(C2CC2)s1 + [H]	4.998
oxiranyl	c1cc(C2CO2)sc1C1CC1	[c]1cc(C2CO2)sc1C1CC1 + [H]	4.998
phenyl	c1ccc(-c2ccc(C3CC3)s2)cc1	[c]1cc(-c2ccccc2)sc1C1CC1 + [H]	4.998
carbamoyl	NC(=O)c1ccc(C2CC2)s1	NC(=O)c1c[c]c(C2CC2)s1 + [H]	4.999
acetamido	CC(=O)Nc1ccc(C2CC2)s1	CC(=O)Nc1c[c]c(C2CC2)s1 + [H]	5.000
H	2-cyclopropylthiophene, c1csc(C2CC2)c1	[c]1ccsc1C1CC1 + [H]	5.004
4-cyanophenyl	N#Cc1ccc(-c2ccc(C3CC3)s2)cc1	N#Cc1ccc(-c2c[c]c(C3CC3)s2)cc1 + [H]	5.006
formyl	O=Cc1ccc(C2CC2)s1	O=Cc1c[c]c(C2CC2)s1 + [H]	5.008
cyano	N#Cc1ccc(C2CC2)s1	N#Cc1c[c]c(C2CC2)s1 + [H]	5.027

substituent,molecule,product,bond dissociation enthalpy (eV)
dimethylamino,CC(C)c1cccc(C(=O)OCN(C)C)c1,CC(C)c1c[c]ccc1 + CN(C)CO[C]=O,4.593
methoxy,COCOC(=O)c1cccc(C(C)C)c1,COCO[C]=O + CC(C)c1c[c]ccc1,4.624
methylthio,CSCOC(=O)c1cccc(C(C)C)c1,CSCO[C]=O + CC(C)c1c[c]ccc1,4.650
cyclopropyl,CC(C)c1cccc(C(=O)OCC2CC2)c1,CC(C)c1c[c]ccc1 + O=[C]OCC1CC1,4.653
aminomethyl,CC(C)c1cccc(C(=O)OCCN)c1,CC(C)c1c[c]ccc1 + NCCO[C]=O,4.658
ethyl,CCCOC(=O)c1cccc(C(C)C)c1,CCCO[C]=O + CC(C)c1c[c]ccc1,4.661
vinyl,C=CCOC(=O)c1cccc(C(C)C)c1,C=CCO[C]=O + CC(C)c1c[c]ccc1,4.668
H,COC(=O)c1cccc(C(C)C)c1,CO[C]=O + CC(C)c1c[c]ccc1,4.675
carbamoyl,CC(C)c1cccc(C(=O)OCC(N)=O)c1,CC(C)c1c[c]ccc1 + NC(=O)CO[C]=O,4.688
ethynyl,C#CCOC(=O)c1cccc(C(C)C)c1,C#CCO[C]=O + CC(C)c1c[c]ccc1,4.701
mercapto,CC(C)c1cccc(C(=O)OCS)c1,CC(C)c1c[c]ccc1 + O=[C]OCS,4.710
acetamido,CC(=O)NCOC(=O)c1cccc(C(C)C)c1,CC(=O)NCO[C]=O + CC(C)c1c[c]ccc1,4.712
chloro,CC(C)c1cccc(C(=O)OCCl)c1,CC(C)c1c[c]ccc1 + O=[C]OCCl,4.714
hydroxy,CC(C)c1cccc(C(=O)OCO)c1,CC(C)c1c[c]ccc1 + O=[C]OCO,4.719
methoxycarbonyl,COC(=O)COC(=O)c1cccc(C(C)C)c1,COC(=O)CO[C]=O + CC(C)c1c[c]ccc1,4.733
acetyl,CC(=O)COC(=O)c1cccc(C(C)C)c1,CC(=O)CO[C]=O + CC(C)c1c[c]ccc1,4.735
carboxy,CC(C)c1cccc(C(=O)OCC(=O)O)c1,CC(C)c1c[c]ccc1 + O=[C]OCC(=O)O,4.741
formyl,CC(C)c1cccc(C(=O)OCC=O)c1,CC(C)c1c[c]ccc1 + O=[C]OCC=O,4.745
methylsulfonyl,CC(C)c1cccc(C(=O)OCS(C)(=O)=O)c1,CC(C)c1c[c]ccc1 + CS(=O)(=O)CO[C]=O,4.762
nitro,CC(C)c1cccc(C(=O)OC[N+](=O)[O-])c1,CC(C)c1c[c]ccc1 + O=[C]OC[N+](=O)[O-],4.834